## Bond dissociation enthalpies of C=CC(N)C(=O)OCF, calculated (isolated molecules, 298.15 K, some bonds left out, ±2 kJ/mol)

{"bond": "C-N", "radicals_formed": "C=C[CH]C(=O)OCF + [NH2]", "bond_dissociation_enthalpy_kj_per_mol": 281.8}
{"bond": "C-H", "radicals_formed": "C=C[C](N)C(=O)OCF + [H]", "bond_dissociation_enthalpy_kj_per_mol": 294.1}
{"bond": "C-C", "radicals_formed": "C=C[CH]N + O=[C]OCF", "bond_dissociation_enthalpy_kj_per_mol": 296.8}
{"bond": "C-C", "radicals_formed": "[CH]=C + N[CH]C(=O)OCF", "bond_dissociation_enthalpy_kj_per_mol": 333.0}
{"bond": "C-O", "radicals_formed": "C=CC(N)[C]=O + [O]CF", "bond_dissociation_enthalpy_kj_per_mol": 392.3}
{"bond": "C-H", "radicals_formed": "C=CC(N)C(=O)O[CH]F + [H]", "bond_dissociation_enthalpy_kj_per_mol": 428.8}
{"bond": "N-H", "radicals_formed": "C=CC([NH])C(=O)OCF + [H]", "bond_dissociation_enthalpy_kj_per_mol": 429.0}
{"bond": "C-H", "radicals_formed": "C=[C]C(N)C(=O)OCF + [H]", "bond_dissociation_enthalpy_kj_per_mol": 463.0}
{"bond": "C-H", "radicals_formed": "[CH]=CC(N)C(=O)OCF + [H]", "bond_dissociation_enthalpy_kj_per_mol": 468.3}
{"bond": "C-F", "radicals_formed": "[CH2]OC(=O)C(N)C=C + [F]", "bond_dissociation_enthalpy_kj_per_mol": 483.5}